**Isomers (calculated, gas phase, 298.15 K)**

C5H10OSi (±0.7 kJ/mol)

| isomer | enthalpy above the lowest of these (kJ/mol) |
| --- | --- |
| O/C=C/[C@H]1C[C@H]1[SiH3] | 8.0 |
| O/C=C/[C@H]1C[C@@H]1[SiH3] | 6.4 |
| O/C=C\[C@H]1C[C@H]1[SiH3] | 3.2 |
| O/C=C\[C@H]1C[C@@H]1[SiH3] | 0.0 |

C8H10FN5O4 (±1.2 kJ/mol)

| isomer | enthalpy above the lowest of these (kJ/mol) |
| --- | --- |
| C[C@H](/C=N/O)Oc1c(F)nnnc1N[C@H](O)C=O | 0.0 |
| C[C@H](/C=N/O)Oc1c(F)nnnc1N[C@@H](O)C=O | 3.0 |
| C[C@H](/C=N\O)Oc1c(F)nnnc1N[C@@H](O)C=O | 14.3 |
| C[C@H](/C=N\O)Oc1c(F)nnnc1N[C@H](O)C=O | 9.4 |

C16H24N5PS (±4 kJ/mol)

| isomer | enthalpy above the lowest of these (kJ/mol) |
| --- | --- |
| C#Cc1[nH]c([C@H](NC)n2nccn2)cc1[P@@](C)[C@@H](S)C(C)(C)C | 225.6 |
| C[P@](CN[C@@H](CNc1cccnc1)c1ncc[nH]1)[C@@H]1CCCS1 | 0.0 |

C10H12FN (±0.9 kJ/mol)

| isomer | enthalpy above the lowest of these (kJ/mol) |
| --- | --- |
| FC[C@H]1N[C@@H]1Cc1ccccc1 | 0.0 |
| FC[C@H]1N[C@H]1Cc1ccccc1 | 4.8 |

C15H14N2O (±3 kJ/mol)

| isomer | enthalpy above the lowest of these (kJ/mol) |
| --- | --- |
| O=C(N[C@H]1CNc2ccccc21)c1ccccc1 | 0.0 |
| O=C(c1ncccn1)[C@H]1CCCc2ccccc21 | 58.4 |
| Cc1cccc(/N=C/c2ccc(/C=N/O)cc2)c1 | 212.1 |

C7H8O3 (±0.8 kJ/mol)

| isomer | enthalpy above the lowest of these (kJ/mol) |
| --- | --- |
| C#C[C@H]1C[C@H](OC)OC1=O | 0.0 |
| C#C[C@H]1C[C@@H](OC)OC1=O | 6.3 |